Conformers (computed, gas phase, atoms numbered as in the SMILES, hydrogens last, ±0.4 kJ/mol)

**FC(F)[C@H]1C[C@@H]2CCC[C@H]1C2**

| conformer | shape | relative energy (kJ/mol) |
| --- | --- | --- |
| 1 | F1-C2-C4-C5 61°; C5 on C6 axial; C4 on C10 axial | 0.0 |
| 2 | F1-C2-C4-C5 58° | 24.3 |

**O=C[C@]1(SC[C@]2([N+](=O)[O-])C[C@H](O)CCS2)CCCSC1**

| conformer | shape | relative energy (kJ/mol) |
| --- | --- | --- |
| 1 | O1-C2-C3-S4 98°; C2-C3-S4-C5 -64°; C3-S4-C5-C6 129°; S4-C5-C6-N7 57°; C5-C6-N7-O8 -165°; C2 on C3 axial; S4 on C3 equatorial; C5 on C6 equatorial; N7 on C6 axial; O12 on C11 equatorial | 0.0 |
| 2 | O1-C2-C3-S4 105°; C2-C3-S4-C5 -138°; C3-S4-C5-C6 -108°; S4-C5-C6-N7 61°; C5-C6-N7-O8 57°; C2 on C3 axial; S4 on C3 equatorial; C5 on C6 equatorial; N7 on C6 axial; O12 on C11 equatorial | 17.7 |
| 3 | O1-C2-C3-S4 -95°; C2-C3-S4-C5 66°; C3-S4-C5-C6 -134°; S4-C5-C6-N7 -174°; C5-C6-N7-O8 57° | 21.5 |
| 4 | O1-C2-C3-S4 100°; C2-C3-S4-C5 -60°; C3-S4-C5-C6 -138°; S4-C5-C6-N7 63°; C5-C6-N7-O8 -141° | 22.4 |
| 5 | O1-C2-C3-S4 -107°; C2-C3-S4-C5 57°; C3-S4-C5-C6 139°; S4-C5-C6-N7 -60°; C5-C6-N7-O8 128° | 24.3 |